## Computed conformers (gas phase, atoms numbered as in the SMILES, hydrogens last, from a machine-learned potential, ±0.1 kcal/mol)

### O[C@H]1CCC[C@H]1Cc1ccccc1

conformer	shape	relative energy (kcal/mol)
1	H14-O1-C2-C3 58°; C5-C6-C7-C8 -177°; C6-C7-C8-C9 -93°	0.00
2	H14-O1-C2-C3 60°; C5-C6-C7-C8 -65°; C6-C7-C8-C9 -81°	0.78
3	H14-O1-C2-C3 -177°; C5-C6-C7-C8 -67°; C6-C7-C8-C9 96°	0.99
4	H14-O1-C2-C3 -167°; C5-C6-C7-C8 66°; C6-C7-C8-C9 -81°	1.99

### O[C@H]1CCC[C@@H]1Cc1ccccc1

conformer	shape	relative energy (kcal/mol)
1	H14-O1-C2-C3 -179°; C5-C6-C7-C8 -180°; C6-C7-C8-C9 -74°	0.00
2	H14-O1-C2-C3 -177°; C5-C6-C7-C8 -178°; C6-C7-C8-C9 -72°	0.24
3	H14-O1-C2-C3 66°; C5-C6-C7-C8 -62°; C6-C7-C8-C9 -88°	0.98
4	H14-O1-C2-C3 -51°; C5-C6-C7-C8 66°; C6-C7-C8-C9 -97°	1.09
5	H14-O1-C2-C3 63°; C5-C6-C7-C8 -175°; C6-C7-C8-C9 110°	1.21

### O[C@H]1CCC[C@H]1F

conformer	shape	relative energy (kcal/mol)
1	H8-O1-C2-C3 -72°	0.00
2	H8-O1-C2-C3 59°	3.09
3	H8-O1-C2-C3 70°	3.56

16
O[C@H]1CCC[C@H]1F conformer 1, 0.00 kcal/mol
O -1.7772 0.3626 1.5625
C -0.7683 0.5438 0.6016
C 0.6495 0.1880 1.0417
C 1.4258 0.1724 -0.2784
C 0.3971 -0.2723 -1.3507
C -0.9501 -0.3062 -0.6480
F -1.2106 -1.6149 -0.2070
H -1.9011 -0.5857 1.6604
H -0.8053 1.5947 0.3052
H 1.0452 0.8894 1.7720
H 0.6343 -0.8048 1.4943
H 1.7903 1.1733 -0.5074
H 2.2915 -0.4839 -0.2428
H 0.6106 -1.2602 -1.7528
H 0.3682 0.4219 -2.1890
H -1.7999 -0.0180 -1.2618

16
O[C@H]1CCC[C@H]1F conformer 2, 3.09 kcal/mol
O -0.7605 -1.7972 1.3269
C -0.4186 -0.5232 0.8330
C 1.0506 -0.3149 0.4760
C 1.0334 0.8858 -0.4921
C -0.4344 1.0123 -0.9750
C -1.1225 -0.2446 -0.4806
F -0.8480 -1.2829 -1.3659
H -0.2468 -1.9619 2.1188
H -0.7430 0.2609 1.5300
H 1.4041 -1.2149 -0.0248
H 1.6725 -0.1426 1.3532
H 1.3521 1.7993 0.0059
H 1.7121 0.7216 -1.3251
H -0.5282 1.0946 -2.0548
H -0.9177 1.8835 -0.5329
H -2.2048 -0.1758 -0.3927

16
O[C@H]1CCC[C@H]1F conformer 3, 3.56 kcal/mol
O 1.7561 0.3187 -0.7147
C 0.3687 0.4865 -0.9583
C -0.3849 -0.8355 -0.8606
C -0.4819 -1.1243 0.6587
C -0.1575 0.2118 1.3603
C -0.2012 1.2333 0.2360
F 0.4943 2.3852 0.5351
H 2.1323 -0.1603 -1.4548
H 0.2010 1.0171 -1.8978
H 0.1238 -1.6238 -1.4132
H -1.3779 -0.7199 -1.2976
H 0.2258 -1.8935 0.9568
H -1.4757 -1.4835 0.9180
H -0.8479 0.4556 2.1637
H 0.8532 0.2059 1.7628
H -1.2283 1.5266 0.0055